# Calculated conformers (isolated molecules, atoms numbered as in the SMILES, hydrogens last, machine-learned potential, ±0.004 eV)

## N#CC[C@H](Nc1ccc(N)cc1)C(=O)O

| conformer | shape | ΔE (eV) |
| --- | --- | --- |
| 1 | C2-C3-C4-N5 -59°; C3-C4-N5-C6 -40°; C4-N5-C6-C7 -64°; C8-C9-N10-H22 157°; C3-C4-C13-O14 -26° | 0.000 |
| 2 | C2-C3-C4-N5 67°; C3-C4-N5-C6 92°; C4-N5-C6-C7 -19°; C8-C9-N10-H22 155°; C3-C4-C13-O14 132°; hydrogen bond N5-H···O14 2.17 Å | 0.060 |
| 3 | C2-C3-C4-N5 -64°; C3-C4-N5-C6 131°; C4-N5-C6-C7 129°; C8-C9-N10-H22 28°; C3-C4-C13-O14 113° | 0.072 |
| 4 | C2-C3-C4-N5 50°; C3-C4-N5-C6 136°; C4-N5-C6-C7 37°; C8-C9-N10-H22 -27°; C3-C4-C13-O14 -61° | 0.090 |
| 5 | C2-C3-C4-N5 -58°; C3-C4-N5-C6 -51°; C4-N5-C6-C7 -36°; C8-C9-N10-H22 154°; C3-C4-C13-O14 -8° | 0.122 |

## CN(C)[C@H]1CC(=O)N(c2ccccc2)C1

| conformer | shape | ΔE (eV) |
| --- | --- | --- |
| 1 | C1-N2-C4-C5 62°; C6-N8-C9-C10 160° | 0.000 |
| 2 | C1-N2-C4-C5 -53°; C6-N8-C9-C10 13° | 0.043 |
| 3 | C1-N2-C4-C5 -49°; C6-N8-C9-C10 161° | 0.088 |
| 4 | C1-N2-C4-C5 171°; C6-N8-C9-C10 -20° | 0.115 |
| 5 | C1-N2-C4-C5 70°; C6-N8-C9-C10 -157° | 0.125 |

## Nc1cccc(C(=O)NCCl)c1

| conformer | shape | ΔE (eV) |
| --- | --- | --- |
| 1 | H13-N1-C2-C3 159°; C5-C6-C7-O8 -154°; C6-C7-N9-C10 -170°; C7-N9-C10-Cl11 92° | 0.000 |
| 2 | H13-N1-C2-C3 156°; C5-C6-C7-O8 -29°; C6-C7-N9-C10 171°; C7-N9-C10-Cl11 -95° | 0.028 |
| 3 | H13-N1-C2-C3 -157°; C5-C6-C7-O8 135°; C6-C7-N9-C10 -10°; C7-N9-C10-Cl11 106° | 0.141 |
| 4 | H13-N1-C2-C3 27°; C5-C6-C7-O8 137°; C6-C7-N9-C10 -10°; C7-N9-C10-Cl11 106° | 0.153 |